## Computed conformers of CO[C@@H](C=O)/C=C/C(F)(F)F (isolated molecules, atoms numbered as in the SMILES, hydrogens last, ±0.4 kJ/mol)

conformer: shape, energy above the lowest (kJ/mol)
- 1: C1-O2-C3-C4 74°; O2-C3-C4-O5 -152°; O2-C3-C6-C7 -3°; C6-C7-C8-F9 1°, 0.0
- 2: C1-O2-C3-C4 156°; O2-C3-C4-O5 -168°; O2-C3-C6-C7 -8°; C6-C7-C8-F9 122°, 1.4
- 3: C1-O2-C3-C4 72°; O2-C3-C4-O5 0°; O2-C3-C6-C7 -1°; C6-C7-C8-F9 121°, 4.4
- 4: C1-O2-C3-C4 167°; O2-C3-C4-O5 154°; O2-C3-C6-C7 121°; C6-C7-C8-F9 0°, 5.2
- 5: C1-O2-C3-C4 71°; O2-C3-C4-O5 -140°; O2-C3-C6-C7 138°; C6-C7-C8-F9 -2°, 7.5